# Bond dissociation enthalpies (computed, isolated molecules, 298.15 K, some bonds left out, ±0.02 eV)

## N#Cc1ccc(Br)o1

{"bond": "C-C", "radicals_formed": "[C]#N + Brc1cc[c]o1", "bond_dissociation_enthalpy_ev": 5.998}
{"bond": "C-H", "radicals_formed": "N#Cc1c[c]c(Br)o1 + hydrogen atom ([H])", "bond_dissociation_enthalpy_ev": 5.282}
{"bond": "C-H", "radicals_formed": "N#Cc1[c]cc(Br)o1 + hydrogen atom ([H])", "bond_dissociation_enthalpy_ev": 5.247}
{"bond": "C-Br", "radicals_formed": "N#Cc1cc[c]o1 + bromine atom ([Br])", "bond_dissociation_enthalpy_ev": 3.715}

## N#Cc1ccc(CN)o1

{"bond": "C-C", "radicals_formed": "[C]#N + NCc1cc[c]o1", "bond_dissociation_enthalpy_ev": 6.022}
{"bond": "C-H", "radicals_formed": "N#Cc1[c]cc(CN)o1 + hydrogen atom ([H])", "bond_dissociation_enthalpy_ev": 5.236}
{"bond": "C-H", "radicals_formed": "N#Cc1c[c]c(CN)o1 + hydrogen atom ([H])", "bond_dissociation_enthalpy_ev": 5.228}
{"bond": "C-C", "radicals_formed": "N#Cc1cc[c]o1 + [CH2]N", "bond_dissociation_enthalpy_ev": 4.588}
{"bond": "N-H", "radicals_formed": "N#Cc1ccc(C[NH])o1 + hydrogen atom ([H])", "bond_dissociation_enthalpy_ev": 4.413}
{"bond": "C-H", "radicals_formed": "N#Cc1ccc([CH]N)o1 + hydrogen atom ([H])", "bond_dissociation_enthalpy_ev": 3.339}
{"bond": "C-N", "radicals_formed": "[CH2]c1ccc(C#N)o1 + amino radical ([NH2])", "bond_dissociation_enthalpy_ev": 3.034}

## NC(=O)c1ccc(N)o1

{"bond": "C-H", "radicals_formed": "NC(=O)c1[c]cc(N)o1 + hydrogen atom ([H])", "bond_dissociation_enthalpy_ev": 5.242}
{"bond": "C-H", "radicals_formed": "NC(=O)c1c[c]c(N)o1 + hydrogen atom ([H])", "bond_dissociation_enthalpy_ev": 5.238}
{"bond": "C-N", "radicals_formed": "NC(=O)c1cc[c]o1 + amino radical ([NH2])", "bond_dissociation_enthalpy_ev": 4.851}
{"bond": "C-C", "radicals_formed": "N[C]=O + Nc1cc[c]o1", "bond_dissociation_enthalpy_ev": 4.843}
{"bond": "N-H", "radicals_formed": "[NH]C(=O)c1ccc(N)o1 + hydrogen atom ([H])", "bond_dissociation_enthalpy_ev": 4.804}
{"bond": "C-N", "radicals_formed": "amino radical ([NH2]) + Nc1ccc([C]=O)o1", "bond_dissociation_enthalpy_ev": 4.255}
{"bond": "N-H", "radicals_formed": "[NH]c1ccc(C(N)=O)o1 + hydrogen atom ([H])", "bond_dissociation_enthalpy_ev": 3.421}

## NC(=O)c1ccc(O)o1

{"bond": "C-H", "radicals_formed": "NC(=O)c1c[c]c(O)o1 + hydrogen atom ([H])", "bond_dissociation_enthalpy_ev": 5.258}
{"bond": "C-O", "radicals_formed": "NC(=O)c1cc[c]o1 + hydroxyl radical ([OH])", "bond_dissociation_enthalpy_ev": 5.120}
{"bond": "C-N", "radicals_formed": "amino radical ([NH2]) + O=[C]c1ccc(O)o1", "bond_dissociation_enthalpy_ev": 4.256}
{"bond": "O-H", "radicals_formed": "NC(=O)c1ccc([O])o1 + hydrogen atom ([H])", "bond_dissociation_enthalpy_ev": 2.883}

## NCc1ccc(CN)o1

{"bond": "C-H", "radicals_formed": "NCc1[c]cc(CN)o1 + hydrogen atom ([H])", "bond_dissociation_enthalpy_ev": 5.186}
{"bond": "C-C", "radicals_formed": "[CH2]N + NCc1cc[c]o1", "bond_dissociation_enthalpy_ev": 4.532}
{"bond": "N-H", "radicals_formed": "[NH]Cc1ccc(CN)o1 + hydrogen atom ([H])", "bond_dissociation_enthalpy_ev": 4.387}
{"bond": "C-H", "radicals_formed": "N[CH]c1ccc(CN)o1 + hydrogen atom ([H])", "bond_dissociation_enthalpy_ev": 3.541}
{"bond": "C-N", "radicals_formed": "amino radical ([NH2]) + [CH2]c1ccc(CN)o1", "bond_dissociation_enthalpy_ev": 3.024}

## NCc1ccc(CO)o1

{"bond": "C-H", "radicals_formed": "NCc1c[c]c(CO)o1 + hydrogen atom ([H])", "bond_dissociation_enthalpy_ev": 5.196}
{"bond": "C-H", "radicals_formed": "NCc1[c]cc(CO)o1 + hydrogen atom ([H])", "bond_dissociation_enthalpy_ev": 5.194}
{"bond": "C-C", "radicals_formed": "NCc1cc[c]o1 + [CH2]O", "bond_dissociation_enthalpy_ev": 4.667}
{"bond": "O-H", "radicals_formed": "NCc1ccc(C[O])o1 + hydrogen atom ([H])", "bond_dissociation_enthalpy_ev": 4.604}
{"bond": "C-C", "radicals_formed": "[CH2]N + OCc1cc[c]o1", "bond_dissociation_enthalpy_ev": 4.538}
{"bond": "N-H", "radicals_formed": "[NH]Cc1ccc(CO)o1 + hydrogen atom ([H])", "bond_dissociation_enthalpy_ev": 4.407}
{"bond": "C-H", "radicals_formed": "NCc1ccc([CH]O)o1 + hydrogen atom ([H])", "bond_dissociation_enthalpy_ev": 3.562}
{"bond": "C-H", "radicals_formed": "N[CH]c1ccc(CO)o1 + hydrogen atom ([H])", "bond_dissociation_enthalpy_ev": 3.487}
{"bond": "C-O", "radicals_formed": "[CH2]c1ccc(CN)o1 + hydroxyl radical ([OH])", "bond_dissociation_enthalpy_ev": 3.344}
{"bond": "C-N", "radicals_formed": "amino radical ([NH2]) + [CH2]c1ccc(CO)o1", "bond_dissociation_enthalpy_ev": 3.028}